Calculated conformers (isolated molecules, atoms numbered as in the SMILES, hydrogens last, from a machine-learned potential, ±0.1 kcal/mol)

Cc1cccc(/C=C/CBr)c1

conformer: shape | ΔE (kcal/mol)
1: C5-C6-C7-C8 171°; C7-C8-C9-Br10 -114° | 0.00
2: C5-C6-C7-C8 -11°; C7-C8-C9-Br10 -113° | 0.05
3: C5-C6-C7-C8 -1°; C7-C8-C9-Br10 -114° | 0.07
4: C5-C6-C7-C8 -13°; C7-C8-C9-Br10 1° | 1.65

Cc1cccc(/C=C\CBr)c1

1: C5-C6-C7-C8 -142°; C7-C8-C9-Br10 -105° | 0.00
2: C5-C6-C7-C8 -40°; C7-C8-C9-Br10 105° | 0.19

Cc1cccc(/C=C\CC(F)(F)F)c1

1: C5-C6-C7-C8 -134°; C7-C8-C9-C10 -117°; C8-C9-C10-F11 -178° | 0.00
2: C5-C6-C7-C8 47°; C7-C8-C9-C10 -117°; C8-C9-C10-F11 -58° | 0.12
3: C5-C6-C7-C8 -42°; C7-C8-C9-C10 -137°; C8-C9-C10-F11 -60° | 0.42
4: C5-C6-C7-C8 -42°; C7-C8-C9-C10 -139°; C8-C9-C10-F11 -61° | 0.43
5: C5-C6-C7-C8 -84°; C7-C8-C9-C10 -118°; C8-C9-C10-F11 62° | 1.45

Cc1cccc(/C=C/CC2CC2)c1

1: C5-C6-C7-C8 168°; C7-C8-C9-C10 -122°; C8-C9-C10-C11 -82° | 0.00
2: C5-C6-C7-C8 9°; C7-C8-C9-C10 -121°; C8-C9-C10-C11 -83° | 0.01
3: C5-C6-C7-C8 -13°; C7-C8-C9-C10 -122°; C8-C9-C10-C11 -83° | 0.02
4: C5-C6-C7-C8 166°; C7-C8-C9-C10 -3°; C8-C9-C10-C11 153° | 0.22
5: C5-C6-C7-C8 -171°; C7-C8-C9-C10 118°; C8-C9-C10-C11 -80° | 0.34

Cc1cccc(/C=C\CC2CC2)c1

1: C5-C6-C7-C8 -140°; C7-C8-C9-C10 -110°; C8-C9-C10-C11 -154° | 0.00
2: C5-C6-C7-C8 -141°; C7-C8-C9-C10 134°; C8-C9-C10-C11 80° | 0.02
3: C5-C6-C7-C8 42°; C7-C8-C9-C10 -110°; C8-C9-C10-C11 -153° | 0.04
4: C5-C6-C7-C8 -142°; C7-C8-C9-C10 135°; C8-C9-C10-C11 -155° | 0.11
5: C5-C6-C7-C8 -40°; C7-C8-C9-C10 -135°; C8-C9-C10-C11 153° | 0.12

Cc1cccc(/C=C\CC=O)c1

1: C5-C6-C7-C8 -145°; C7-C8-C9-C10 -103°; C8-C9-C10-O11 120° | 0.00
2: C5-C6-C7-C8 37°; C7-C8-C9-C10 -102°; C8-C9-C10-O11 119° | 0.19
3: C5-C6-C7-C8 -142°; C7-C8-C9-C10 145°; C8-C9-C10-O11 2° | 0.43
4: C5-C6-C7-C8 -134°; C7-C8-C9-C10 -105°; C8-C9-C10-O11 8° | 0.44
5: C5-C6-C7-C8 135°; C7-C8-C9-C10 -119°; C8-C9-C10-O11 -116° | 1.01